Bonds broken and formed, calculated (gas phase, 298.15 K, bond dissociation enthalpies in kJ/mol, from a machine-learned potential, ±2 kJ/mol)

CC(C)(C)CC(=O)CC(C)(C)C + hydrogen fluoride (F) -> CC(C)(C)CC(=O)F + neopentane (CC(C)(C)C): ΔH -19.0 kJ/mol
  broken: C-C in CC(C)(C)CC(=O)CC(C)(C)C 344.5, F-H in hydrogen fluoride (F) 570.3
  formed: C-F in CC(C)(C)CC(=O)F 504.9, C-H in neopentane (CC(C)(C)C) 428.9

CC(C)(C)CC(=O)CCc1ccccc1 + hydrogen chloride (Cl) -> CC(C)(C)CC(=O)CCCl + benzene (c1ccccc1): ΔH 43.0 kJ/mol
  broken: C-C in CC(C)(C)CC(=O)CCc1ccccc1 436.2, Cl-H in hydrogen chloride (Cl) 431.1
  formed: C-Cl in CC(C)(C)CC(=O)CCCl 353.3, C-H in benzene (c1ccccc1) 471.0

CC(C)(C)CC(=O)COS(C)(=O)=O + ammonia (N) -> CC(C)(C)CC(N)=O + methyl methanesulfonate (COS(C)(=O)=O): ΔH -31.2 kJ/mol
  broken: C-C in CC(C)(C)CC(=O)COS(C)(=O)=O 347.2, N-H in ammonia (N) 448.6
  formed: C-N in CC(C)(C)CC(N)=O 408.1, C-H in methyl methanesulfonate (COS(C)(=O)=O) 418.9

CC(C)(C)CC(=O)C[N+](=O)[O-] + hydrogen ([H][H]) -> nitromethane (C[N+](=O)[O-]) + CC(C)(C)CC=O: ΔH -23.4 kJ/mol
  broken: C-C in CC(C)(C)CC(=O)C[N+](=O)[O-] 332.7, H-H in hydrogen ([H][H]) 435.4
  formed: C-H in nitromethane (C[N+](=O)[O-]) 422.7, C-H in CC(C)(C)CC=O 368.8